Calculated conformers of C#CC/N=C(\CCOC)OC (gas phase, atoms numbered as in the SMILES, hydrogens last, machine-learned potential, ±0.004 eV)

conformer: shape | relative energy (eV)
1: C2-C3-N4-C5 78°; N4-C5-C6-C7 102°; C5-C6-C7-O8 -66°; C6-C7-O8-C9 177°; N4-C5-O10-C11 -1° | 0.000
2: C2-C3-N4-C5 82°; N4-C5-C6-C7 94°; C5-C6-C7-O8 178°; C6-C7-O8-C9 -180°; N4-C5-O10-C11 0° | 0.056
3: C2-C3-N4-C5 -175°; N4-C5-C6-C7 102°; C5-C6-C7-O8 -65°; C6-C7-O8-C9 176°; N4-C5-O10-C11 -2° | 0.057
4: C2-C3-N4-C5 80°; N4-C5-C6-C7 -169°; C5-C6-C7-O8 180°; C6-C7-O8-C9 -180°; N4-C5-O10-C11 0° | 0.069
5: C2-C3-N4-C5 79°; N4-C5-C6-C7 93°; C5-C6-C7-O8 178°; C6-C7-O8-C9 75°; N4-C5-O10-C11 0° | 0.093